**Computed bond dissociation enthalpies (gas phase, 298.15 K, machine-learned potential, ±1.9 kJ/mol)**

CC(=O)C(O)C(C)C

{"bond": "C-C", "radicals_formed": "methyl radical ([CH3]) + CC(C)C(O)[C]=O", "bond_dissociation_enthalpy_kj_per_mol": 365.3}
{"bond": "C-C", "radicals_formed": "acetyl radical (C[C]=O) + CC(C)[CH]O", "bond_dissociation_enthalpy_kj_per_mol": 344.9}
{"bond": "C-O", "radicals_formed": "CC(=O)[CH]C(C)C + hydroxyl radical ([OH])", "bond_dissociation_enthalpy_kj_per_mol": 376.2}
{"bond": "C-C", "radicals_formed": "CC(=O)[CH]O + isopropyl radical (C[CH]C)", "bond_dissociation_enthalpy_kj_per_mol": 295.9}
{"bond": "C-C", "radicals_formed": "C[CH]C(O)C(C)=O + methyl radical ([CH3])", "bond_dissociation_enthalpy_kj_per_mol": 372.7}
{"bond": "C-H", "radicals_formed": "[CH2]C(=O)C(O)C(C)C + hydrogen atom ([H])", "bond_dissociation_enthalpy_kj_per_mol": 403.6}
{"bond": "C-H", "radicals_formed": "CC(=O)[C](O)C(C)C + hydrogen atom ([H])", "bond_dissociation_enthalpy_kj_per_mol": 334.1}
{"bond": "O-H", "radicals_formed": "CC(=O)C([O])C(C)C + hydrogen atom ([H])", "bond_dissociation_enthalpy_kj_per_mol": 448.6}
{"bond": "C-H", "radicals_formed": "C[C](C)C(O)C(C)=O + hydrogen atom ([H])", "bond_dissociation_enthalpy_kj_per_mol": 406.3}
{"bond": "C-H", "radicals_formed": "[CH2]C(C)C(O)C(C)=O + hydrogen atom ([H])", "bond_dissociation_enthalpy_kj_per_mol": 429.3}

CC(=O)C(O)C1CC1

{"bond": "C-C", "radicals_formed": "methyl radical ([CH3]) + O=[C]C(O)C1CC1", "bond_dissociation_enthalpy_kj_per_mol": 367.6}
{"bond": "C-C", "radicals_formed": "acetyl radical (C[C]=O) + O[CH]C1CC1", "bond_dissociation_enthalpy_kj_per_mol": 338.2}
{"bond": "C-O", "radicals_formed": "CC(=O)[CH]C1CC1 + hydroxyl radical ([OH])", "bond_dissociation_enthalpy_kj_per_mol": 361.4}
{"bond": "C-C", "radicals_formed": "CC(=O)[CH]O + [CH]1CC1", "bond_dissociation_enthalpy_kj_per_mol": 340.2}
{"bond": "C-H", "radicals_formed": "[CH2]C(=O)C(O)C1CC1 + hydrogen atom ([H])", "bond_dissociation_enthalpy_kj_per_mol": 403.8}
{"bond": "C-H", "radicals_formed": "CC(=O)[C](O)C1CC1 + hydrogen atom ([H])", "bond_dissociation_enthalpy_kj_per_mol": 321.9}
{"bond": "O-H", "radicals_formed": "CC(=O)C([O])C1CC1 + hydrogen atom ([H])", "bond_dissociation_enthalpy_kj_per_mol": 447.3}
{"bond": "C-H", "radicals_formed": "CC(=O)C(O)[C]1CC1 + hydrogen atom ([H])", "bond_dissociation_enthalpy_kj_per_mol": 449.6}
{"bond": "C-H", "radicals_formed": "CC(=O)C(O)C1[CH]C1 + hydrogen atom ([H])", "bond_dissociation_enthalpy_kj_per_mol": 455.8}

CC(=O)C(O)C1CCC1

{"bond": "C-C", "radicals_formed": "methyl radical ([CH3]) + O=[C]C(O)C1CCC1", "bond_dissociation_enthalpy_kj_per_mol": 366.4}
{"bond": "C-C", "radicals_formed": "acetyl radical (C[C]=O) + O[CH]C1CCC1", "bond_dissociation_enthalpy_kj_per_mol": 341.4}
{"bond": "C-O", "radicals_formed": "CC(=O)[CH]C1CCC1 + hydroxyl radical ([OH])", "bond_dissociation_enthalpy_kj_per_mol": 373.9}
{"bond": "C-C", "radicals_formed": "CC(=O)[CH]O + [CH]1CCC1", "bond_dissociation_enthalpy_kj_per_mol": 307.7}
{"bond": "C-H", "radicals_formed": "[CH2]C(=O)C(O)C1CCC1 + hydrogen atom ([H])", "bond_dissociation_enthalpy_kj_per_mol": 403.4}
{"bond": "C-H", "radicals_formed": "CC(=O)[C](O)C1CCC1 + hydrogen atom ([H])", "bond_dissociation_enthalpy_kj_per_mol": 329.5}
{"bond": "O-H", "radicals_formed": "CC(=O)C([O])C1CCC1 + hydrogen atom ([H])", "bond_dissociation_enthalpy_kj_per_mol": 448.9}
{"bond": "C-H", "radicals_formed": "CC(=O)C(O)[C]1CCC1 + hydrogen atom ([H])", "bond_dissociation_enthalpy_kj_per_mol": 417.3}
{"bond": "C-H", "radicals_formed": "CC(=O)C(O)C1[CH]CC1 + hydrogen atom ([H])", "bond_dissociation_enthalpy_kj_per_mol": 421.8}
{"bond": "C-H", "radicals_formed": "CC(=O)C(O)C1C[CH]C1 + hydrogen atom ([H])", "bond_dissociation_enthalpy_kj_per_mol": 419.4}

CC(=O)C(O)C1CO1

{"bond": "C-C", "radicals_formed": "methyl radical ([CH3]) + O=[C]C(O)C1CO1", "bond_dissociation_enthalpy_kj_per_mol": 367.2}
{"bond": "C-C", "radicals_formed": "acetyl radical (C[C]=O) + O[CH]C1CO1", "bond_dissociation_enthalpy_kj_per_mol": 325.9}
{"bond": "C-O", "radicals_formed": "CC(=O)[CH]C1CO1 + hydroxyl radical ([OH])", "bond_dissociation_enthalpy_kj_per_mol": 369.6}
{"bond": "C-C", "radicals_formed": "CC(=O)[CH]O + [CH]1CO1", "bond_dissociation_enthalpy_kj_per_mol": 326.5}
{"bond": "C-H", "radicals_formed": "[CH2]C(=O)C(O)C1CO1 + hydrogen atom ([H])", "bond_dissociation_enthalpy_kj_per_mol": 401.0}
{"bond": "C-H", "radicals_formed": "CC(=O)[C](O)C1CO1 + hydrogen atom ([H])", "bond_dissociation_enthalpy_kj_per_mol": 342.7}
{"bond": "O-H", "radicals_formed": "CC(=O)C([O])C1CO1 + hydrogen atom ([H])", "bond_dissociation_enthalpy_kj_per_mol": 450.7}
{"bond": "C-H", "radicals_formed": "CC(=O)C(O)[C]1CO1 + hydrogen atom ([H])", "bond_dissociation_enthalpy_kj_per_mol": 433.6}
{"bond": "C-H", "radicals_formed": "CC(=O)C(O)C1[CH]O1 + hydrogen atom ([H])", "bond_dissociation_enthalpy_kj_per_mol": 438.8}

CC(=O)C(O)CN

{"bond": "C-C", "radicals_formed": "methyl radical ([CH3]) + NCC(O)[C]=O", "bond_dissociation_enthalpy_kj_per_mol": 367.3}
{"bond": "C-C", "radicals_formed": "acetyl radical (C[C]=O) + NC[CH]O", "bond_dissociation_enthalpy_kj_per_mol": 336.7}
{"bond": "C-O", "radicals_formed": "CC(=O)[CH]CN + hydroxyl radical ([OH])", "bond_dissociation_enthalpy_kj_per_mol": 383.8}
{"bond": "C-C", "radicals_formed": "CC(=O)[CH]O + [CH2]N", "bond_dissociation_enthalpy_kj_per_mol": 279.9}
{"bond": "C-N", "radicals_formed": "[CH2]C(O)C(C)=O + amino radical ([NH2])", "bond_dissociation_enthalpy_kj_per_mol": 369.6}
{"bond": "C-H", "radicals_formed": "[CH2]C(=O)C(O)CN + hydrogen atom ([H])", "bond_dissociation_enthalpy_kj_per_mol": 406.8}
{"bond": "C-H", "radicals_formed": "CC(=O)[C](O)CN + hydrogen atom ([H])", "bond_dissociation_enthalpy_kj_per_mol": 345.3}
{"bond": "O-H", "radicals_formed": "CC(=O)C([O])CN + hydrogen atom ([H])", "bond_dissociation_enthalpy_kj_per_mol": 447.5}
{"bond": "C-H", "radicals_formed": "CC(=O)C(O)[CH]N + hydrogen atom ([H])", "bond_dissociation_enthalpy_kj_per_mol": 385.9}
{"bond": "N-H", "radicals_formed": "CC(=O)C(O)C[NH] + hydrogen atom ([H])", "bond_dissociation_enthalpy_kj_per_mol": 424.8}

CC(=O)C(O)F

{"bond": "C-C", "radicals_formed": "methyl radical ([CH3]) + O=[C]C(O)F", "bond_dissociation_enthalpy_kj_per_mol": 372.4}
{"bond": "C-C", "radicals_formed": "acetyl radical (C[C]=O) + O[CH]F", "bond_dissociation_enthalpy_kj_per_mol": 346.9}
{"bond": "C-O", "radicals_formed": "CC(=O)[CH]F + hydroxyl radical ([OH])", "bond_dissociation_enthalpy_kj_per_mol": 398.6}
{"bond": "C-F", "radicals_formed": "CC(=O)[CH]O + fluorine atom ([F])", "bond_dissociation_enthalpy_kj_per_mol": 416.3}
{"bond": "C-H", "radicals_formed": "[CH2]C(=O)C(O)F + hydrogen atom ([H])", "bond_dissociation_enthalpy_kj_per_mol": 402.0}
{"bond": "C-H", "radicals_formed": "CC(=O)[C](O)F + hydrogen atom ([H])", "bond_dissociation_enthalpy_kj_per_mol": 358.3}
{"bond": "O-H", "radicals_formed": "CC(=O)C([O])F + hydrogen atom ([H])", "bond_dissociation_enthalpy_kj_per_mol": 432.9}